**Conformers of CN[C@@]1(Br)CCS[C@]1(CCCc1ccccc1)B(O)OC(C)=O (computed, gas phase, atoms numbered as in the SMILES, hydrogens last, from a machine-learned potential, ±0.004 eV)**

| conformer | shape | energy above the lowest (eV) |
| --- | --- | --- |
| 1 | C1-N2-C3-Br4 -66°; S7-C8-C9-C10 -69°; C8-C9-C10-C11 85°; C9-C10-C11-C12 57°; C10-C11-C12-C13 69°; hydrogen bond N2-H···O19 2.18 Å; hydrogen bond O19-H···O23 1.85 Å | 0.000 |
| 2 | C1-N2-C3-Br4 -65°; S7-C8-C9-C10 -64°; C8-C9-C10-C11 88°; C9-C10-C11-C12 56°; C10-C11-C12-C13 74°; hydrogen bond O19-H···O23 1.88 Å | 0.073 |
| 3 | C1-N2-C3-Br4 -65°; S7-C8-C9-C10 70°; C8-C9-C10-C11 -78°; C9-C10-C11-C12 -65°; C10-C11-C12-C13 103°; hydrogen bond O19-H···O23 1.88 Å | 0.136 |
| 4 | C1-N2-C3-Br4 -67°; S7-C8-C9-C10 -176°; C8-C9-C10-C11 -111°; C9-C10-C11-C12 -57°; C10-C11-C12-C13 114°; hydrogen bond N2-H···O19 2.18 Å; hydrogen bond O19-H···O23 1.84 Å | 0.162 |